Bond dissociation enthalpies (computed, isolated molecules, 298.15 K, ±1.8 kJ/mol)

COCCC(=N)[SiH3]:

bond: radicals formed, bond dissociation enthalpy (kJ/mol)
C-O: methyl radical ([CH3]) + N=C([SiH3])CC[O], 356
C-O: methoxy radical (C[O]) + [CH2]CC(=N)[SiH3], 367
C-C: [CH2]OC + [CH2]C(=N)[SiH3], 328
C-C: [CH2]COC + N=[C][SiH3], 349
C-Si: COCC[C]=N + [SiH3], 335
C-H: [CH2]OCCC(=N)[SiH3] + hydrogen atom ([H]), 406
C-H: CO[CH]CC(=N)[SiH3] + hydrogen atom ([H]), 399
C-H: COC[CH]C(=N)[SiH3] + hydrogen atom ([H]), 377
N-H: COCCC(=[N])[SiH3] + hydrogen atom ([H]), 356
Si-H: COCCC(=N)[SiH2] + hydrogen atom ([H]), 377

CP(C)C(=N)CCl:

C-P: methyl radical ([CH3]) + C[P]C(=N)CCl, 302
C-P: C[P]C + N=[C]CCl, 298
C-C: CP(C)[C]=N + [CH2]Cl, 335
C-Cl: [CH2]C(=N)P(C)C + chlorine atom ([Cl]), 310
C-H: [CH2]P(C)C(=N)CCl + hydrogen atom ([H]), 402
N-H: CP(C)C(=[N])CCl + hydrogen atom ([H]), 365
C-H: CP(C)C(=N)[CH]Cl + hydrogen atom ([H]), 364

CP(C)C(=N)CF:

C-P: methyl radical ([CH3]) + C[P]C(=N)CF, 300
C-P: C[P]C + N=[C]CF, 297
C-C: CP(C)[C]=N + [CH2]F, 351
C-F: [CH2]C(=N)P(C)C + fluorine atom ([F]), 430
C-H: [CH2]P(C)C(=N)CF + hydrogen atom ([H]), 408
N-H: CP(C)C(=[N])CF + hydrogen atom ([H]), 370
C-H: CP(C)C(=N)[CH]F + hydrogen atom ([H]), 371

CP(C)CC(=N)C(F)F:

C-P: methyl radical ([CH3]) + C[P]CC(=N)C(F)F, 312
C-P: C[P]C + [CH2]C(=N)C(F)F, 274
C-C: [CH2]P(C)C + N=[C]C(F)F, 367
C-C: CP(C)C[C]=N + F[CH]F, 375
C-F: CP(C)CC(=N)[CH]F + fluorine atom ([F]), 454
C-H: [CH2]P(C)CC(=N)C(F)F + hydrogen atom ([H]), 409
C-H: CP(C)[CH]C(=N)C(F)F + hydrogen atom ([H]), 371
N-H: CP(C)CC(=[N])C(F)F + hydrogen atom ([H]), 387
C-H: CP(C)CC(=N)[C](F)F + hydrogen atom ([H]), 395

CP(C)CC(=N)N:

C-P: methyl radical ([CH3]) + C[P]CC(=N)N, 313
C-P: C[P]C + [CH2]C(=N)N, 285
C-C: [CH2]P(C)C + N=[C]N, 362
C-N: CP(C)C[C]=N + amino radical ([NH2]), 406
C-H: [CH2]P(C)CC(=N)N + hydrogen atom ([H]), 410
C-H: CP(C)[CH]C(=N)N + hydrogen atom ([H]), 381
N-H: CP(C)CC(=[N])N + hydrogen atom ([H]), 402
N-H: CP(C)CC([NH])=N + hydrogen atom ([H]), 424

CP(C)CC=N:

C-P: methyl radical ([CH3]) + C[P]CC=N, 310
C-P: C[P]C + [CH2]C=N, 266
C-C: [CH2]P(C)C + [CH]=N, 355
C-H: [CH2]P(C)CC=N + hydrogen atom ([H]), 409
C-H: CP(C)[CH]C=N + hydrogen atom ([H]), 368
C-H: CP(C)C[C]=N + hydrogen atom ([H]), 399
N-H: CP(C)CC=[N] + hydrogen atom ([H]), 376